Distorted molecules: computed positions (Å), relaxed positions (Å), forces (eV/Å, ±0.009) and work on the way back, half of force times distance (eV); atoms in the order of the SMILES, hydrogens last

Cc1ccc(-c2ccc([S@](C)=O)o2)cc1:

Positions:
C1 2.928 -3.539 1.497
C2 1.801 -2.552 0.951
C3 0.754 -3.038 0.225
C4 -0.210 -2.104 -0.220
C5 -0.098 -0.758 0.065
C6 -1.173 0.203 -0.290
C7 -2.445 -0.031 -0.762
C8 -3.005 1.280 -1.044
C9 -1.963 2.178 -0.707
S10 -1.937 3.941 -0.661
C11 -0.452 4.079 -1.337
O12 -1.849 4.406 0.754
O13 -0.903 1.545 -0.262
C14 0.931 -0.262 0.823
C15 1.884 -1.150 1.315
H16 3.841 -3.027 1.519
H17 2.941 -4.384 0.810
H18 2.745 -3.845 2.482
H19 0.726 -4.008 -0.033
H20 -1.043 -2.383 -0.806
H21 -2.875 -0.964 -0.997
H22 -3.967 1.601 -1.449
H23 -0.279 5.252 -1.478
H24 -0.477 3.794 -2.501
H25 0.359 3.693 -0.853
H26 0.994 0.705 1.128
H27 2.775 -0.871 1.910

Relaxed positions:
C1 2.900 -3.498 1.462
C2 1.853 -2.534 0.981
C3 0.779 -2.969 0.204
C4 -0.203 -2.087 -0.221
C5 -0.136 -0.735 0.124
C6 -1.170 0.186 -0.320
C7 -2.422 0.006 -0.837
C8 -2.957 1.306 -1.067
C9 -1.992 2.183 -0.681
S10 -2.026 3.943 -0.645
C11 -0.433 4.177 -1.447
O12 -1.859 4.414 0.746
O13 -0.897 1.517 -0.221
C14 0.937 -0.290 0.899
C15 1.915 -1.182 1.318
H16 3.874 -3.018 1.528
H17 2.982 -4.352 0.793
H18 2.650 -3.876 2.454
H19 0.716 -4.012 -0.079
H20 -1.014 -2.445 -0.838
H21 -2.907 -0.938 -1.012
H22 -3.925 1.566 -1.456
H23 -0.264 5.250 -1.476
H24 -0.471 3.766 -2.453
H25 0.333 3.688 -0.848
H26 0.997 0.752 1.177
H27 2.740 -0.821 1.918

Forces:
C1 -2.399 1.144 -2.219
C2 2.331 0.589 2.289
C3 -0.788 4.081 0.033
C4 0.725 -0.362 0.226
C5 -1.492 1.242 -0.056
C6 -0.116 -1.214 -0.630
C7 0.409 2.270 -0.205
C8 1.684 0.958 0.488
C9 -3.198 -0.480 -0.798
S10 -3.787 -0.468 1.995
C11 2.095 4.380 -6.294
O12 0.102 -0.238 -0.595
O13 1.314 -1.589 0.689
C14 1.759 -2.817 0.808
C15 0.444 -1.878 -0.756
H16 1.434 0.599 -0.291
H17 0.321 -0.080 0.257
H18 -0.609 -0.588 1.337
H19 -0.342 -3.216 -0.844
H20 -0.677 -0.617 -0.521
H21 -0.367 -0.755 0.077
H22 0.437 -0.400 0.266
H23 -0.235 -2.268 0.670
H24 -0.049 0.067 2.614
H25 1.929 -1.259 1.353
H26 -0.061 2.724 0.483
H27 -0.864 0.175 -0.372

Work:
C1 0.096
C2 0.100
C3 0.131
C4 -0.001
C5 0.041
C6 0.020
C7 0.054
C8 0.047
C9 0.035
S10 0.184
C11 0.581
O12 0.001
O13 0.040
C14 0.075
C15 0.036
H16 0.025
H17 0.003
H18 0.019
H19 0.028
H20 0.018
H21 -0.005
H22 0.015
H23 0.001
H24 0.062
H25 -0.019
H26 0.076
H27 0.018

Sum of the work: 1.682 eV. Energy above the relaxed shape: 1.660 eV

CC(=O)OBCCc1ccccc1:

Positions:
C1 -3.215 -0.998 -0.061
C2 -2.958 0.348 0.617
O3 -3.783 1.127 0.941
O4 -1.640 0.495 0.950
B5 -1.050 1.702 1.036
C6 0.409 1.769 1.501
C7 1.187 0.455 1.585
C8 1.402 -0.148 0.192
C9 0.808 -1.333 -0.162
C10 0.973 -1.898 -1.428
C11 1.816 -1.274 -2.350
C12 2.426 -0.047 -1.979
C13 2.196 0.461 -0.732
H14 -2.938 -1.802 0.604
H15 -2.550 -1.044 -0.907
H16 -4.224 -1.101 -0.386
H17 -1.665 2.698 0.733
H18 0.963 2.497 0.905
H19 0.424 2.259 2.494
H20 0.647 -0.270 2.163
H21 2.200 0.608 2.044
H22 0.163 -1.881 0.576
H23 0.523 -2.818 -1.681
H24 1.975 -1.624 -3.387
H25 3.085 0.493 -2.756
H26 2.712 1.403 -0.490

Relaxed positions:
C1 -3.189 -0.988 -0.068
C2 -2.961 0.318 0.624
O3 -3.794 1.123 0.914
O4 -1.629 0.474 0.939
B5 -1.042 1.712 1.025
C6 0.442 1.778 1.508
C7 1.202 0.447 1.564
C8 1.417 -0.154 0.199
C9 0.813 -1.356 -0.165
C10 1.005 -1.901 -1.431
C11 1.807 -1.244 -2.358
C12 2.417 -0.044 -2.007
C13 2.224 0.492 -0.740
H14 -2.902 -1.797 0.601
H15 -2.551 -1.051 -0.947
H16 -4.234 -1.083 -0.342
H17 -1.677 2.674 0.731
H18 0.984 2.504 0.896
H19 0.415 2.235 2.506
H20 0.652 -0.262 2.182
H21 2.172 0.601 2.042
H22 0.182 -1.867 0.552
H23 0.531 -2.837 -1.693
H24 1.957 -1.665 -3.342
H25 3.047 0.470 -2.719
H26 2.709 1.423 -0.474

Forces:
C1 0.935 1.051 0.219
C2 -0.141 -1.719 -0.008
O3 -0.903 0.930 0.104
O4 -0.025 -0.934 -0.230
B5 -0.303 1.307 -0.258
C6 1.033 0.287 0.794
C7 1.113 0.124 -0.945
C8 -0.553 -0.031 1.663
C9 -1.324 -1.645 0.521
C10 1.044 0.851 -0.178
C11 0.204 0.984 -0.423
C12 0.580 -0.662 -2.455
C13 1.533 2.114 -0.247
H14 0.055 -0.145 0.272
H15 0.241 -0.186 -0.389
H16 -0.690 0.099 -0.038
H17 0.145 -0.387 0.098
H18 -0.041 -0.021 -0.214
H19 -0.216 -0.158 -0.163
H20 -0.211 -0.308 0.467
H21 -0.927 -0.068 -0.240
H22 0.669 0.684 -0.747
H23 -0.534 -0.810 -0.132
H24 -0.210 -0.081 0.887
H25 -1.119 -0.884 1.548
H26 -0.355 -0.387 0.095

Work:
C1 0.017
C2 0.026
O3 0.002
O4 0.011
B5 0.007
C6 0.021
C7 0.018
C8 0.002
C9 0.015
C10 0.016
C11 0.016
C12 0.031
C13 0.055
H14 0.000
H15 0.008
H16 0.004
H17 0.004
H18 0.000
H19 0.002
H20 0.003
H21 0.013
H22 0.020
H23 0.006
H24 0.024
H25 0.060
H26 -0.003

Sum of the work: 0.376 eV. Energy above the relaxed shape: 0.383 eV